Reaction energies, calculated (gas phase, 298.15 K, ±0.8 kcal/mol):

reaction: type, reaction enthalpy (kcal/mol), Gibbs energy of reaction (kcal/mol)
O=C(OCCl)c1cncc(-c2ccccc2)c1 + Cl -> COC(=O)c1cncc(-c2ccccc2)c1 + ClCl: reverse of the chlorination of a saturated carbon, 27.9, 26.9
COC(=O)c1cncc(-c2cccc(Cl)c2)c1 + Cl -> COC(=O)c1cncc(-c2ccccc2)c1 + ClCl: reverse of the chlorination of the aromatic ring, 29.1, 28.4
CO + O=C(O)c1cncc(-c2ccccc2)c1 -> COC(=O)c1cncc(-c2ccccc2)c1 + O: reverse of the hydrolysis of the C(=O)-O bond, -5.1, -3.8
COC=O + Cc1cncc(-c2ccccc2)c1 -> COC(=O)c1cncc(-c2ccccc2)c1 + C: reverse of the exchange of groups with methane, -9.1, -6.1
CO + N#Cc1cncc(C(=O)O)c1 -> COC(=O)c1cncc(C#N)c1 + O: reverse of the hydrolysis of the C(=O)-O bond, -5.5, -4.2
C#N + COC(=O)c1cncc(C)c1 -> COC(=O)c1cncc(C#N)c1 + C: reverse of the exchange of groups with methane, -6.1, -5.0
COC(=O)c1cncc(C#N)c1[N+](=O)[O-] + O -> COC(=O)c1cncc(C#N)c1 + O[N+](=O)[O-]: reverse of the nitration of the aromatic ring with nitric acid, 17.2, 15.9
COC=O + Cc1cncc(C#N)c1 -> COC(=O)c1cncc(C#N)c1 + C: reverse of the exchange of groups with methane, -7.7, -4.8
COC(=O)c1cnc(Cl)c(C(=O)OC)c1 + Cl -> COC(=O)c1cncc(C(=O)OC)c1 + ClCl: reverse of the chlorination of the aromatic ring, 25.4, 24.9
COC(=O)c1cncc(C)c1 + COC=O -> COC(=O)c1cncc(C(=O)OC)c1 + C: reverse of the exchange of groups with methane, -8.2, -5.3
COC(=O)c1cncc(C(=O)OCCl)c1 + Cl -> COC(=O)c1cncc(C(=O)OC)c1 + ClCl: reverse of the chlorination of a saturated carbon, 26.2, 25.7
COC(=O)c1cncc(C(=O)OC)c1Cl + Cl -> COC(=O)c1cncc(C(=O)OC)c1 + ClCl: reverse of the chlorination of the aromatic ring, 19.1, 18.5
CN=C(C)c1cncc(C(=O)OC)c1 + O -> COC(=O)c1cncc(C(C)=O)c1 + CN: reverse of the imine formation with methylamine, 0.8, -0.4
COC(=O)c1cncc(C(C)=O)c1Cl + Cl -> COC(=O)c1cncc(C(C)=O)c1 + ClCl: reverse of the chlorination of the aromatic ring, 20.2, 19.5
COC(=O)c1cnc([N+](=O)[O-])c(C(C)=O)c1 + O -> COC(=O)c1cncc(C(C)=O)c1 + O[N+](=O)[O-]: reverse of the nitration of the aromatic ring with nitric acid, 22.8, 21.4
COC(=O)c1cnc(Cl)c(C(C)=O)c1 + Cl -> COC(=O)c1cncc(C(C)=O)c1 + ClCl: reverse of the chlorination of the aromatic ring, 26.7, 26.0
COC(=O)c1cncc(C(C)(C)Cl)c1 + Cl -> COC(=O)c1cncc(C(C)C)c1 + ClCl: reverse of the chlorination of a saturated carbon, 30.3, 29.0
COC(=O)c1cc(C(C)C)cnc1[N+](=O)[O-] + O -> COC(=O)c1cncc(C(C)C)c1 + O[N+](=O)[O-]: reverse of the nitration of the aromatic ring with nitric acid, 23.9, 22.6
CCC + COC(=O)c1cncc(C)c1 -> COC(=O)c1cncc(C(C)C)c1 + C: reverse of the exchange of groups with methane, -4.1, -1.5
COC(=O)c1cc(C(C)C)cnc1Cl + Cl -> COC(=O)c1cncc(C(C)C)c1 + ClCl: reverse of the chlorination of the aromatic ring, 25.7, 25.1
COC(=O)c1cncc(C(O)O)c1 -> COC(=O)c1cncc(C=O)c1 + O: reverse of the hydration of the carbonyl group, 4.5, -7.0
COC(=O)c1cncc(C(O)C#N)c1 -> COC(=O)c1cncc(C=O)c1 + C#N: reverse of the addition of hydrogen cyanide to the carbonyl group, 8.9, -2.2
COC(=O)c1cncc(C=O)c1Cl + Cl -> COC(=O)c1cncc(C=O)c1 + ClCl: reverse of the chlorination of the aromatic ring, 22.2, 21.8
COC(=O)c1cnc([N+](=O)[O-])c(C=O)c1 + O -> COC(=O)c1cncc(C=O)c1 + O[N+](=O)[O-]: reverse of the nitration of the aromatic ring with nitric acid, 23.3, 22.1
COC(=O)c1cc(CO)cnc1[N+](=O)[O-] + O -> COC(=O)c1cncc(CO)c1 + O[N+](=O)[O-]: reverse of the nitration of the aromatic ring with nitric acid, 23.4, 22.1
COC=O + Cc1cncc(CO)c1 -> COC(=O)c1cncc(CO)c1 + C: reverse of the exchange of groups with methane, -8.6, -5.8
COC(=O)c1cnc([N+](=O)[O-])c(CO)c1 + O -> COC(=O)c1cncc(CO)c1 + O[N+](=O)[O-]: reverse of the nitration of the aromatic ring with nitric acid, 28.2, 26.2
CO + O=C(O)c1cncc(CO)c1 -> COC(=O)c1cncc(CO)c1 + O: reverse of the hydrolysis of the C(=O)-O bond, -5.2, -3.9
COC(=O)c1cncc(C(Cl)c2ccccc2)c1 + Cl -> COC(=O)c1cncc(Cc2ccccc2)c1 + ClCl: reverse of the chlorination of a saturated carbon, 27.2, 26.5
COC(=O)c1cncc(Cc2ccccc2Cl)c1 + Cl -> COC(=O)c1cncc(Cc2ccccc2)c1 + ClCl: reverse of the chlorination of the aromatic ring, 30.1, 29.1
COC(=O)c1cncc(C)c1 + Cc1ccccc1 -> COC(=O)c1cncc(Cc2ccccc2)c1 + C: reverse of the exchange of groups with methane, -2.4, 1.6
COC=O + Cc1cncc(Cc2ccccc2)c1 -> COC(=O)c1cncc(Cc2ccccc2)c1 + C: reverse of the exchange of groups with methane, -9.0, -5.9